# Calculated reaction enthalpies from bond strengths (isolated molecules, 298.15 K, bond dissociation enthalpies in kJ/mol, from a machine-learned potential, ±2 kJ/mol)

C=CN1CCC(CC)CC1 + OO (hydrogen peroxide) -> C=CN1CCC(O)CC1 + CCO (ethanol): ΔH -235 kJ/mol
  broken: C-C in C=CN1CCC(CC)CC1 350, O-O in OO (hydrogen peroxide) 210
  formed: C-O in C=CN1CCC(O)CC1 402, C-O in CCO (ethanol) 393

c1ncc2c(n1)OCC2 + ClCl (chlorine) -> Cl (hydrogen chloride) + Clc1ncnc2c1CCO2: ΔH -132 kJ/mol
  broken: H-C in c1ncc2c(n1)OCC2 449, Cl-Cl in ClCl (chlorine) 242
  formed: H-Cl in Cl (hydrogen chloride) 431, C-Cl in Clc1ncnc2c1CCO2 392